**Heats of reaction (computed, isolated molecules, 298.15 K, machine-learned potential, ±0.6 kcal/mol)**

reaction: type; heat of reaction (kcal/mol); Gibbs energy of reaction (kcal/mol); log10 K
O=CN(CS)CB(O)O + O -> O=CO + OB(O)CNCS: hydrolysis of the C(=O)-N bond; 9.1; 6.9; -5.1